Computed enthalpies of isomers (gas phase, 298.15 K)

C17H14O (±0.3 kcal/mol):

isomer: ΔH relative to the lowest isomer listed (kcal/mol)
- C#Cc1cccc(/C=C/c2ccc(OC)cc2)c1: 0.0
- C#Cc1cccc(/C=C\c2ccc(OC)cc2)c1: 3.0

C7H9F3O2S (±0.6 kcal/mol):

- CS[C@@H]1CC[C@H](OC(F)(F)F)C1=O: 6.2
- CC(=O)[C@@H]1CSC[C@H]1OC(F)(F)F: 0.0

C5H4F3NO3 (±0.2 kcal/mol):

- O=[N+]([O-])/C=C/C=C\OC(F)(F)F: 0.1
- O=[N+]([O-])/C=C\C=C/OC(F)(F)F: 1.6
- O=[N+]([O-])/C=C/C=C/OC(F)(F)F: 0.0
- O=[N+]([O-])/C=C\C=C\OC(F)(F)F: 1.8